## Calculated proton affinities (gas phase, 298.15 K, machine-learned potential, ±1.9 kJ/mol)

### C=CCC(O)COC

| ion formed | atom | proton affinity (kJ/mol) |
| --- | --- | --- |
| C=CCC(O)C[OH+]C | O | 849 |
| C=CCC([OH2+])COC | O | 848 |

### C=CCC(O)COO

| ion formed | atom | proton affinity (kJ/mol) |
| --- | --- | --- |
| C=CCC([OH2+])COO | O | 841 |

### C=CCC(O)CS

| ion formed | atom | proton affinity (kJ/mol) |
| --- | --- | --- |
| C=CCC([OH2+])CS | O | 820 |
| C=CCC(O)C[SH2+] | S | 807 |

### CC(=O)CC(O)CBr

| ion formed | atom | proton affinity (kJ/mol) |
| --- | --- | --- |
| CC(=[OH+])CC(O)CBr | O | 859 |

### CC(=O)NCC(O)CF

| ion formed | atom | proton affinity (kJ/mol) |
| --- | --- | --- |
| CC(=[OH+])NCC(O)CF | O | 910 |

### CC(=O)NCC(O)CS

| ion formed | atom | proton affinity (kJ/mol) |
| --- | --- | --- |
| CC(=[OH+])NCC(O)CS | O | 921 |